Enthalpies of homolysis of Brc1cncc(C2CC2)c1 (computed, isolated molecules, 298.15 K, from a machine-learned potential, ±2 kJ/mol)

bond: radicals formed, enthalpy of homolysis (kJ/mol)
C-Br: [Br] + [c]1cncc(C2CC2)c1, 343
C-H: Brc1cncc([C]2CC2)c1 + [H], 410
C-H: Brc1cn[c]c(C2CC2)c1 + [H], 447
C-H: Brc1cncc(C2[CH]C2)c1 + [H], 454
C-H: Brc1[c]ncc(C2CC2)c1 + [H], 455
C-H: Brc1[c]c(C2CC2)cnc1 + [H], 472
C-C: Brc1c[c]cnc1 + [CH]1CC1, 475